**Conformers, calculated (isolated molecules, atoms numbered as in the SMILES, hydrogens last, from a machine-learned potential, ±0.004 eV)**

C[C@]1([Si](C)(C)C)C[C@@H](COc2cnns2)S[C@H](C(=O)O)S1

| conformer | shape | ΔE (eV) |
| --- | --- | --- |
| 1 | C1-C2-Si3-C4 -51°; C7-C8-C9-O10 -63°; C8-C9-O10-C11 -76°; C9-O10-C11-C12 -1°; S16-C17-C18-O19 -36°; C1 on C2 axial; Si3 on C2 equatorial; C9 on C8 equatorial; C18 on C17 axial | 0.000 |
| 2 | C1-C2-Si3-C4 -175°; C7-C8-C9-O10 59°; C8-C9-O10-C11 -179°; C9-O10-C11-C12 -180°; S16-C17-C18-O19 -41°; C1 on C2 axial; Si3 on C2 equatorial; C9 on C8 equatorial; C18 on C17 axial | 0.033 |
| 3 | C1-C2-Si3-C4 67°; C7-C8-C9-O10 -176°; C8-C9-O10-C11 -179°; C9-O10-C11-C12 -1°; S16-C17-C18-O19 -44°; C1 on C2 axial; Si3 on C2 equatorial; C9 on C8 equatorial; C18 on C17 axial | 0.054 |
| 4 | C1-C2-Si3-C4 -172°; C7-C8-C9-O10 180°; C8-C9-O10-C11 73°; C9-O10-C11-C12 7°; S16-C17-C18-O19 -41°; C1 on C2 axial; Si3 on C2 equatorial; C9 on C8 equatorial; C18 on C17 axial | 0.058 |
| 5 | C1-C2-Si3-C4 -172°; C7-C8-C9-O10 -63°; C8-C9-O10-C11 -77°; C9-O10-C11-C12 -1°; S16-C17-C18-O19 10°; C1 on C2 axial; Si3 on C2 equatorial; C9 on C8 equatorial; C18 on C17 axial | 0.092 |

C[C@]1([Si](C)(C)C)C[C@@H](COc2cnns2)S[C@@H](C(=O)O)S1

| conformer | shape | ΔE (eV) |
| --- | --- | --- |
| 1 | C1-C2-Si3-C4 68°; C7-C8-C9-O10 -62°; C8-C9-O10-C11 -75°; C9-O10-C11-C12 168°; S16-C17-C18-O19 10°; C1 on C2 axial; Si3 on C2 equatorial; C9 on C8 equatorial; C18 on C17 equatorial | 0.000 |
| 2 | C1-C2-Si3-C4 68°; C7-C8-C9-O10 -65°; C8-C9-O10-C11 178°; C9-O10-C11-C12 0°; S16-C17-C18-O19 10°; C1 on C2 axial; Si3 on C2 equatorial; C9 on C8 equatorial; C18 on C17 equatorial | 0.000 |
| 3 | C1-C2-Si3-C4 -52°; C7-C8-C9-O10 -63°; C8-C9-O10-C11 -76°; C9-O10-C11-C12 169°; S16-C17-C18-O19 108°; C1 on C2 axial; Si3 on C2 equatorial; C9 on C8 equatorial; C18 on C17 equatorial | 0.030 |
| 4 | C1-C2-Si3-C4 -55°; C7-C8-C9-O10 -65°; C8-C9-O10-C11 179°; C9-O10-C11-C12 180°; S16-C17-C18-O19 -129°; C1 on C2 axial; Si3 on C2 equatorial; C9 on C8 equatorial; C18 on C17 equatorial | 0.031 |
| 5 | C1-C2-Si3-C4 -54°; C7-C8-C9-O10 59°; C8-C9-O10-C11 -180°; C9-O10-C11-C12 0°; S16-C17-C18-O19 14°; C1 on C2 axial; Si3 on C2 equatorial; C9 on C8 equatorial; C18 on C17 equatorial | 0.044 |

CCO[C@]1(OC(C)C)CCC[C@H](OC)S1

| conformer | shape | ΔE (eV) |
| --- | --- | --- |
| 1 | C1-C2-O3-C4 158°; C2-O3-C4-O5 -65°; O3-C4-O5-C6 -57°; C4-O5-C6-C7 -109°; C11-C12-O13-C14 79°; O3 on C4 axial; O5 on C4 equatorial; O13 on C12 axial | 0.000 |
| 2 | C1-C2-O3-C4 112°; C2-O3-C4-O5 54°; O3-C4-O5-C6 73°; C4-O5-C6-C7 -66°; C11-C12-O13-C14 177°; O3 on C4 axial; O5 on C4 equatorial; O13 on C12 axial | 0.022 |
| 3 | C1-C2-O3-C4 174°; C2-O3-C4-O5 172°; O3-C4-O5-C6 53°; C4-O5-C6-C7 -107°; C11-C12-O13-C14 164° | 0.106 |
| 4 | C1-C2-O3-C4 168°; C2-O3-C4-O5 173°; O3-C4-O5-C6 -52°; C4-O5-C6-C7 -136°; C11-C12-O13-C14 169° | 0.107 |
| 5 | C1-C2-O3-C4 -158°; C2-O3-C4-O5 62°; O3-C4-O5-C6 59°; C4-O5-C6-C7 -123°; C11-C12-O13-C14 166° | 0.127 |

CCO[C@]1(OC(C)C)CCC[C@@H](OC)S1

| conformer | shape | ΔE (eV) |
| --- | --- | --- |
| 1 | C1-C2-O3-C4 -171°; C2-O3-C4-O5 66°; O3-C4-O5-C6 63°; C4-O5-C6-C7 -90°; C11-C12-O13-C14 -165°; O3 on C4 equatorial; O5 on C4 axial; O13 on C12 axial | 0.000 |
| 2 | C1-C2-O3-C4 159°; C2-O3-C4-O5 -62°; O3-C4-O5-C6 -59°; C4-O5-C6-C7 130°; C11-C12-O13-C14 -170° | 0.127 |
| 3 | C1-C2-O3-C4 -162°; C2-O3-C4-O5 64°; O3-C4-O5-C6 59°; C4-O5-C6-C7 115°; C11-C12-O13-C14 -95°; O3 on C4 axial; O5 on C4 equatorial; O13 on C12 equatorial | 0.169 |
| 4 | C1-C2-O3-C4 163°; C2-O3-C4-O5 -65°; O3-C4-O5-C6 -61°; C4-O5-C6-C7 -114°; C11-C12-O13-C14 -176° | 0.184 |
| 5 | C1-C2-O3-C4 -167°; C2-O3-C4-O5 60°; O3-C4-O5-C6 75°; C4-O5-C6-C7 172°; C11-C12-O13-C14 53°; O3 on C4 axial; O5 on C4 equatorial; O13 on C12 equatorial | 0.194 |